Computed tautomeric equilibria (isolated molecules, 298.15 K, ±0.5 kcal/mol)

tautomer A: tautomer B, ΔH (A to B) (kcal/mol), ΔG (A to B) (kcal/mol), B at equilibrium (%)
- FC(F)(F)NC(=S)NC(F)(F)F: FC(F)(F)N=C(S)NC(F)(F)F, 4.8, 4.2, <1
- O=C(O)C(CC1CC1)c1ccc([N+](=O)[O-])cc1: O=[N+]([O-])c1ccc(C(CC2CC2)=C(O)O)cc1, 21.7, 21.5, <1
- CC#CCC(=N)C(=O)OC: CC#CC=C(N)C(=O)OC, -8.2, -8.2, >99